# Computed enthalpies of isomers (isolated molecules, 298.15 K)

## C10H13F3O (±0.2 kcal/mol)

isomer: ΔH relative to the lowest isomer listed (kcal/mol)
O=C1CC[C@H](C2CC2)C[C@H]1C(F)(F)F: 0.5
O=C1CC[C@H](C2CC2)C[C@@H]1C(F)(F)F: 0.0

## C8H5Br2N (±0.5 kcal/mol)

Brc1ccc2c(Br)c[nH]c2c1: 1.0
Brc1cc2cccc(Br)c2[nH]1: 0.0

## C9H18N2O4S (±0.3 kcal/mol)

CN[C@H]1CC[C@H](C(=O)[C@H](OC)S(N)(=O)=O)C1: 1.6
CN[C@H]1CC[C@H](C(=O)[C@@H](OC)S(N)(=O)=O)C1: 0.9
CN[C@H]1CC[C@@H](C(=O)[C@H](OC)S(N)(=O)=O)C1: 0.5
CN[C@H]1CC[C@@H](C(=O)[C@@H](OC)S(N)(=O)=O)C1: 0.0

## C2H5BO3S (±0.3 kcal/mol)

OCC(=S)B(O)O: 25.4
O=C(S)CB(O)O: 0.0